Calculated acidities of FCCCCCS (isolated molecules, 298.15 K, from a machine-learned potential, ±0.019 eV)

ion formed: atom | deprotonation enthalpy (eV)
- FCCCCC[S-]: S | 15.192